**Conformers (calculated, gas phase, atoms numbered as in the SMILES, hydrogens last, ±0.1 kcal/mol)**

C[C@H](c1nnnn1C(C)(C)C)[C@H]1CCCC[C@H]1Br:

conformer,shape,ΔE (kcal/mol)
1,C1-C2-C3-N4 -72°; N6-N7-C8-C9 3°; C1-C2-C12-C13 -179°; C2 on C12 equatorial; Br18 on C17 axial,0.00
2,C1-C2-C3-N4 -88°; N6-N7-C8-C9 -50°; C1-C2-C12-C13 -174°; C2 on C12 equatorial; Br18 on C17 axial,1.71
3,C1-C2-C3-N4 -68°; N6-N7-C8-C9 -1°; C1-C2-C12-C13 66°; C2 on C12 equatorial; Br18 on C17 axial,4.84
4,C1-C2-C3-N4 -60°; N6-N7-C8-C9 -55°; C1-C2-C12-C13 72°; C2 on C12 equatorial; Br18 on C17 axial,5.60
5,C1-C2-C3-N4 -57°; N6-N7-C8-C9 -3°; C1-C2-C12-C13 -66°; C2 on C12 equatorial; Br18 on C17 axial,5.61

C[C@H](c1nnnn1C(C)(C)C)[C@H]1CCCC[C@@H]1Br:

conformer,shape,ΔE (kcal/mol)
1,C1-C2-C3-N4 -90°; N6-N7-C8-C9 -100°; C1-C2-C12-C13 50°; C2 on C12 equatorial; Br18 on C17 equatorial,0.00
2,C1-C2-C3-N4 -10°; N6-N7-C8-C9 -83°; C1-C2-C12-C13 -78°; C2 on C12 equatorial; Br18 on C17 equatorial,3.96
3,C1-C2-C3-N4 -78°; N6-N7-C8-C9 -112°; C1-C2-C12-C13 -178°; C2 on C12 equatorial; Br18 on C17 equatorial,4.05
4,C1-C2-C3-N4 -77°; N6-N7-C8-C9 -112°; C1-C2-C12-C13 57°,4.35
5,C1-C2-C3-N4 -72°; N6-N7-C8-C9 168°; C1-C2-C12-C13 54°,5.20

C[C@H](c1nnno1)C1CCCCC1:

conformer,shape,ΔE (kcal/mol)
1,C1-C2-C3-N4 115°; C1-C2-C8-C9 -60°; C2 on C8 equatorial,0.00
2,C1-C2-C3-N4 134°; C1-C2-C8-C9 -171°; C2 on C8 equatorial,0.59
3,C1-C2-C3-N4 139°; C1-C2-C8-C9 55°; C2 on C8 equatorial,1.11
4,C1-C2-C3-N4 114°; C1-C2-C8-C9 -58°,5.63
5,C1-C2-C3-N4 -40°; C1-C2-C8-C9 179°,6.03

C[C@H](c1nnno1)c1cc(S)[nH]c1CCc1nnn[nH]1:

conformer,shape,ΔE (kcal/mol)
1,C1-C2-C3-N4 -15°; C1-C2-C8-C9 -105°; C9-C10-S11-H26 -97°; N12-C13-C14-C15 -83°; C13-C14-C15-C16 72°; hydrogen bond N12-H···N17 2.21 Å,0.00
2,C1-C2-C3-N4 -18°; C1-C2-C8-C9 -106°; C9-C10-S11-H26 101°; N12-C13-C14-C15 -81°; C13-C14-C15-C16 74°; hydrogen bond N12-H···N17 2.18 Å,0.05
3,C1-C2-C3-N4 -26°; C1-C2-C8-C9 -109°; C9-C10-S11-H26 95°; N12-C13-C14-C15 -81°; C13-C14-C15-C16 -173°; hydrogen bond N20-H···N5 2.26 Å,1.04
4,C1-C2-C3-N4 -26°; C1-C2-C8-C9 -118°; C9-C10-S11-H26 -98°; N12-C13-C14-C15 75°; C13-C14-C15-C16 -77°; hydrogen bond N12-H···N17 2.10 Å,1.35
5,C1-C2-C3-N4 132°; C1-C2-C8-C9 -115°; C9-C10-S11-H26 -99°; N12-C13-C14-C15 -78°; C13-C14-C15-C16 76°; hydrogen bond N12-H···N17 2.13 Å,1.62

C[C@H](c1nnns1)[C@H]1C[C@H](Cl)C[C@@]1(Sc1ccn[nH]1)B(O)O:

conformer,shape,ΔE (kcal/mol)
1,C1-C2-C3-N4 154°; C1-C2-C8-C9 76°; C12-C13-S14-C15 54°; C13-S14-C15-C16 85°; C12-C13-B20-O21 45°; hydrogen bond O21-H···N4 1.92 Å,0.00
2,C1-C2-C3-N4 123°; C1-C2-C8-C9 70°; C12-C13-S14-C15 -156°; C13-S14-C15-C16 108°; C12-C13-B20-O21 22°; hydrogen bond N19-H···O22 2.08 Å,2.05
3,C1-C2-C3-N4 -15°; C1-C2-C8-C9 -64°; C12-C13-S14-C15 -152°; C13-S14-C15-C16 118°; C12-C13-B20-O21 -179°; hydrogen bond N19-H···O21 1.99 Å,2.08
4,C1-C2-C3-N4 150°; C1-C2-C8-C9 61°; C12-C13-S14-C15 43°; C13-S14-C15-C16 -108°; C12-C13-B20-O21 -107°; hydrogen bond N19-H···O21 2.13 Å,3.09
5,C1-C2-C3-N4 162°; C1-C2-C8-C9 78°; C12-C13-S14-C15 54°; C13-S14-C15-C16 -103°; C12-C13-B20-O21 -126°; hydrogen bond N19-H···O21 2.17 Å,3.44

C[C@H](c1nnns1)[C@H]1C[C@@H](Cl)C[C@]1(Sc1ccn[nH]1)B(O)O:

conformer,shape,ΔE (kcal/mol)
1,C1-C2-C3-N4 -64°; C1-C2-C8-C9 176°; C12-C13-S14-C15 -48°; C13-S14-C15-C16 -87°; C12-C13-B20-O21 -51°,0.00
2,C1-C2-C3-N4 171°; C1-C2-C8-C9 -44°; C12-C13-S14-C15 -55°; C13-S14-C15-C16 -86°; C12-C13-B20-O21 -41°,5.83
3,C1-C2-C3-N4 -61°; C1-C2-C8-C9 172°; C12-C13-S14-C15 -29°; C13-S14-C15-C16 122°; C12-C13-B20-O21 -137°; hydrogen bond N19-H···O22 2.09 Å,6.65
4,C1-C2-C3-N4 -58°; C1-C2-C8-C9 58°; C12-C13-S14-C15 -54°; C13-S14-C15-C16 -93°; C12-C13-B20-O21 -163°,7.28
5,C1-C2-C3-N4 -63°; C1-C2-C8-C9 170°; C12-C13-S14-C15 -64°; C13-S14-C15-C16 -88°; C12-C13-B20-O21 160°,8.02